**Enthalpies of homolysis (calculated, gas phase, 298.15 K, from a machine-learned potential, ±0.5 kcal/mol)**

**C=Cc1cccc(Br)c1S(C)(=O)=O**

bond  radicals formed                                     enthalpy of homolysis (kcal/mol)
C-C   vinyl radical, [CH]=C + CS(=O)(=O)c1[c]cccc1Br      111.6
C-Br  C=Cc1ccc[c]c1S(C)(=O)=O + bromine atom, [Br]        75.2
C-S   C=Cc1[c]c(Br)ccc1 + C[S](=O)=O                      73.2
C-S   C=Cc1cccc(Br)c1[S](=O)=O + methyl radical, [CH3]    67.9
C-H   [CH]=Cc1cccc(Br)c1S(C)(=O)=O + hydrogen atom, [H]   111.3
C-H   C=[C]c1cccc(Br)c1S(C)(=O)=O + hydrogen atom, [H]    102.0
C-H   C=Cc1[c]ccc(Br)c1S(C)(=O)=O + hydrogen atom, [H]    113.3
C-H   C=Cc1c[c]cc(Br)c1S(C)(=O)=O + hydrogen atom, [H]    113.1
C-H   C=Cc1cc[c]c(Br)c1S(C)(=O)=O + hydrogen atom, [H]    113.9
C-H   [CH2]S(=O)(=O)c1c(Br)cccc1C=C + hydrogen atom, [H]  103.6

**C=Cc1cccc(C#N)c1C#N**

bond  radicals formed                              enthalpy of homolysis (kcal/mol)
C-C   vinyl radical, [CH]=C + N#Cc1[c]cccc1C#N     118.5
C-C   C=Cc1ccc[c]c1C#N + [C]#N                     131.5
C-C   C=Cc1[c]c(C#N)ccc1 + [C]#N                   131.2
C-H   [CH]=Cc1cccc(C#N)c1C#N + hydrogen atom, [H]  110.9
C-H   C=[C]c1cccc(C#N)c1C#N + hydrogen atom, [H]   103.0
C-H   C=Cc1[c]ccc(C#N)c1C#N + hydrogen atom, [H]   112.9
C-H   C=Cc1c[c]cc(C#N)c1C#N + hydrogen atom, [H]   113.7
C-H   C=Cc1cc[c]c(C#N)c1C#N + hydrogen atom, [H]   115.5

**C=Cc1cccc(C(=O)O)c1O**

bond  radicals formed                                 enthalpy of homolysis (kcal/mol)
C-C   vinyl radical, [CH]=C + O=C(O)c1ccc[c]c1O       118.0
C-C   C=Cc1ccc[c]c1O + O=[C]O                         113.2
C-O   C=Cc1cccc([C]=O)c1O + hydroxyl radical, [OH]    111.1
C-O   C=Cc1[c]c(C(=O)O)ccc1 + hydroxyl radical, [OH]  117.4
C-H   [CH]=Cc1cccc(C(=O)O)c1O + hydrogen atom, [H]    110.7
C-H   C=[C]c1cccc(C(=O)O)c1O + hydrogen atom, [H]     103.2
C-H   C=Cc1[c]ccc(C(=O)O)c1O + hydrogen atom, [H]     111.9
C-H   C=Cc1c[c]cc(C(=O)O)c1O + hydrogen atom, [H]     113.9
C-H   C=Cc1cc[c]c(C(=O)O)c1O + hydrogen atom, [H]     113.8
O-H   C=Cc1cccc(C([O])=O)c1O + hydrogen atom, [H]     112.9
O-H   C=Cc1cccc(C(=O)O)c1[O] + hydrogen atom, [H]     90.4

**C=Cc1cccc(C(C)(C)C)c1C(C)=O**

bond  radicals formed                                       enthalpy of homolysis (kcal/mol)
C-C   vinyl radical, [CH]=C + CC(=O)c1[c]cccc1C(C)(C)C      113.3
C-C   C=Cc1ccc[c]c1C(C)=O + tert-butyl radical, C[C](C)C    91.7
C-C   C=Cc1cccc([C](C)C)c1C(C)=O + methyl radical, [CH3]    74.7
C-C   C=Cc1[c]c(C(C)(C)C)ccc1 + acetyl radical, C[C]=O      87.3
C-C   C=Cc1cccc(C(C)(C)C)c1[C]=O + methyl radical, [CH3]    81.2
C-H   [CH]=Cc1cccc(C(C)(C)C)c1C(C)=O + hydrogen atom, [H]   112.0
C-H   C=[C]c1cccc(C(C)(C)C)c1C(C)=O + hydrogen atom, [H]    102.3
C-H   C=Cc1[c]ccc(C(C)(C)C)c1C(C)=O + hydrogen atom, [H]    112.7
C-H   C=Cc1c[c]cc(C(C)(C)C)c1C(C)=O + hydrogen atom, [H]    112.5
C-H   C=Cc1cc[c]c(C(C)(C)C)c1C(C)=O + hydrogen atom, [H]    110.2
C-H   [CH2]C(C)(C)c1cccc(C=C)c1C(C)=O + hydrogen atom, [H]  99.8
C-H   [CH2]C(=O)c1c(C=C)cccc1C(C)(C)C + hydrogen atom, [H]  95.8

**C=Cc1cccc(C)c1C(=O)OC**

bond  radicals formed                                 enthalpy of homolysis (kcal/mol)
C-C   vinyl radical, [CH]=C + COC(=O)c1[c]cccc1C      112.8
C-C   C=Cc1ccc[c]c1C(=O)OC + methyl radical, [CH3]    101.9
C-C   C=Cc1[c]c(C)ccc1 + CO[C]=O                      102.1
C-O   C=Cc1cccc(C)c1[C]=O + methoxy radical, C[O]     96.6
C-O   C=Cc1cccc(C)c1C([O])=O + methyl radical, [CH3]  86.2
C-H   [CH]=Cc1cccc(C)c1C(=O)OC + hydrogen atom, [H]   111.1
C-H   C=[C]c1cccc(C)c1C(=O)OC + hydrogen atom, [H]    102.3
C-H   C=Cc1[c]ccc(C)c1C(=O)OC + hydrogen atom, [H]    112.6
C-H   C=Cc1c[c]cc(C)c1C(=O)OC + hydrogen atom, [H]    112.6
C-H   C=Cc1cc[c]c(C)c1C(=O)OC + hydrogen atom, [H]    112.9
C-H   [CH2]c1cccc(C=C)c1C(=O)OC + hydrogen atom, [H]  90.7
C-H   [CH2]OC(=O)c1c(C)cccc1C=C + hydrogen atom, [H]  99.2

**C=Cc1cccc(C)c1C=C**

bond  radicals formed                             enthalpy of homolysis (kcal/mol)
C-C   vinyl radical, [CH]=C + C=Cc1[c]cccc1C      113.1
C-C   C=Cc1[c]cccc1C=C + methyl radical, [CH3]    101.7
C-C   C=Cc1[c]c(C)ccc1 + vinyl radical, [CH]=C    112.4
C-H   [CH]=Cc1cccc(C)c1C=C + hydrogen atom, [H]   111.2
C-H   C=[C]c1cccc(C)c1C=C + hydrogen atom, [H]    102.1
C-H   C=Cc1[c]ccc(C)c1C=C + hydrogen atom, [H]    112.5
C-H   C=Cc1c[c]cc(C)c1C=C + hydrogen atom, [H]    112.6
C-H   C=Cc1cc[c]c(C)c1C=C + hydrogen atom, [H]    112.6
C-H   [CH2]c1cccc(C=C)c1C=C + hydrogen atom, [H]  89.8
C-H   C=[C]c1c(C)cccc1C=C + hydrogen atom, [H]    98.9
C-H   [CH]=Cc1c(C)cccc1C=C + hydrogen atom, [H]   110.8

**C=Cc1cccc(CN)c1Cl**

bond  radicals formed                              enthalpy of homolysis (kcal/mol)
C-C   vinyl radical, [CH]=C + NCc1ccc[c]c1Cl       116.5
C-C   C=Cc1ccc[c]c1Cl + [CH2]N                     97.4
C-N   [CH2]c1cccc(C=C)c1Cl + amino radical, [NH2]  73.9
C-Cl  C=Cc1[c]c(CN)ccc1 + chlorine atom, [Cl]      96.2
C-H   [CH]=Cc1cccc(CN)c1Cl + hydrogen atom, [H]    110.9
C-H   C=[C]c1cccc(CN)c1Cl + hydrogen atom, [H]     102.8
C-H   C=Cc1[c]ccc(CN)c1Cl + hydrogen atom, [H]     112.4
C-H   C=Cc1c[c]cc(CN)c1Cl + hydrogen atom, [H]     113.1
C-H   C=Cc1cc[c]c(CN)c1Cl + hydrogen atom, [H]     112.8
C-H   C=Cc1cccc([CH]N)c1Cl + hydrogen atom, [H]    80.5
N-H   C=Cc1cccc(C[NH])c1Cl + hydrogen atom, [H]    99.9

**C=Cc1cccc(Cl)c1OC**

bond  radicals formed                             enthalpy of homolysis (kcal/mol)
C-C   vinyl radical, [CH]=C + COc1[c]cccc1Cl      113.8
C-Cl  C=Cc1ccc[c]c1OC + chlorine atom, [Cl]       93.6
C-O   C=Cc1[c]c(Cl)ccc1 + methoxy radical, C[O]   99.4
C-O   C=Cc1cccc(Cl)c1[O] + methyl radical, [CH3]  60.0
C-H   [CH]=Cc1cccc(Cl)c1OC + hydrogen atom, [H]   111.0
C-H   C=[C]c1cccc(Cl)c1OC + hydrogen atom, [H]    103.5
C-H   C=Cc1[c]ccc(Cl)c1OC + hydrogen atom, [H]    112.7
C-H   C=Cc1c[c]cc(Cl)c1OC + hydrogen atom, [H]    113.2
C-H   C=Cc1cc[c]c(Cl)c1OC + hydrogen atom, [H]    114.4
C-H   [CH2]Oc1c(Cl)cccc1C=C + hydrogen atom, [H]  98.0